**Bond lengths and angles, calculated (isolated molecules, atoms numbered as in the SMILES, hydrogens last)**

O=C(c1ccsn1)[C@H]1CCC[C@@H](Nc2nc[nH]n2)N1:

bond	length (Å)
O1=C2	1.212
C2-C3	1.494
C3:C4	1.419
C4:C5	1.366
C5:S6	1.701
S6:N7	1.636
C2-C8	1.521
C8-C9	1.518
C9-C10	1.522
C10-C11	1.522
C11-C12	1.515
C12-N13	1.443
N13-C14	1.375
C14:N15	1.364
N15:C16	1.317
C16:N17	1.337
N17:N18	1.363
C12-N19	1.467
N7:C3	1.324
N19-C8	1.467
N18:C14	1.325

angle	value (degrees)
O1-C2-C3	118.9
O1-C2-C8	122.9
C3-C2-C8	118.2
C2-C3-C4	123.4
C2-C3-N7	120.3
C4-C3-N7	116.3
C3-C4-C5	109.9
C4-C5-S6	109.0
C5-S6-N7	95.6
S6-N7-C3	109.2
C2-C8-C9	110.7
C2-C8-N19	108.0
C9-C8-N19	110.3
C8-C9-C10	110.4

O=C(c1cn[nH]c1)c1nnc2c(n1)[C@H]1[C@H](/C=N/O)CN[C@H]21:

bond	length (Å)
O1=C2	1.213
C2-C3	1.463
C3:C4	1.418
C4:N5	1.320
N5:N6	1.352
N6:C7	1.342
C2-C8	1.518
C8:N9	1.321
N9:N10	1.373
N10:C11	1.297
C11:C12	1.423
C12:N13	1.295
C12-C14	1.529
C14-C15	1.516
C15-C16	1.485
C16=N17	1.273
N17-O18	1.398
C15-C19	1.606
C19-N20	1.503
N20-C21	1.446
C7:C3	1.386
N13:C8	1.376
C21-C14	1.536
C21-C11	1.528

angle	value (degrees)
O1-C2-C3	121.3
O1-C2-C8	118.2
C3-C2-C8	120.5
C2-C3-C4	123.2
C2-C3-C7	132.5
C4-C3-C7	104.3
C3-C4-N5	111.9
C4-N5-N6	104.1
N5-N6-C7	113.7
N6-C7-C3	106.0
C2-C8-N9	116.8
C2-C8-N13	114.8
N9-C8-N13	128.3
C8-N9-N10	121.1

O=C(c1cn[nH]c1)c1nnc2c(n1)[C@H]1[C@H]2NC[C@H]1/C=N/O:

bond	length (Å)
O1=C2	1.214
C2-C3	1.463
C3:C4	1.418
C4:N5	1.321
N5:N6	1.352
N6:C7	1.342
C2-C8	1.516
C8:N9	1.319
N9:N10	1.375
N10:C11	1.297
C11:C12	1.423
C12:N13	1.293
C12-C14	1.527
C14-C15	1.528
C15-N16	1.442
N16-C17	1.515
C17-C18	1.573
C18-C19	1.495
C19=N20	1.273
N20-O21	1.398
C7:C3	1.386
N13:C8	1.378
C18-C14	1.526
C15-C11	1.533

angle	value (degrees)
O1-C2-C3	121.3
O1-C2-C8	118.1
C3-C2-C8	120.6
C2-C3-C4	123.4
C2-C3-C7	132.3
C4-C3-C7	104.3
C3-C4-N5	111.9
C4-N5-N6	104.1
N5-N6-C7	113.7
N6-C7-C3	106.0
C2-C8-N9	116.9
C2-C8-N13	114.8
N9-C8-N13	128.3
C8-N9-N10	121.2

O=C(c1cn[nH]n1)[C@H]1CC[C@@H](C(F)F)CCO1:

bond	length (Å)
O1=C2	1.211
C2-C3	1.477
C3:C4	1.404
C4:N5	1.329
N5:N6	1.326
N6:N7	1.316
C2-C8	1.524
C8-C9	1.514
C9-C10	1.527
C10-C11	1.535
C11-C12	1.510
C12-F13	1.362
C12-F14	1.366
C11-C15	1.534
C15-C16	1.527
C16-O17	1.420
N7:C3	1.338
O17-C8	1.420

angle	value (degrees)
O1-C2-C3	120.4
O1-C2-C8	123.0
C3-C2-C8	116.5
C2-C3-C4	128.6
C2-C3-N7	122.9
C4-C3-N7	108.5
C3-C4-N5	108.6
C4-N5-N6	103.0
N5-N6-N7	116.9
N6-N7-C3	103.0
C2-C8-C9	112.5
C2-C8-O17	104.8
C9-C8-O17	110.2
C8-C9-C10	113.4

O=C(c1cn[nH]n1)N(/C=N/O)[C@]1(Br)CCSc2cccc(S)c21:

bond	length (Å)
O1=C2	1.215
C2-C3	1.482
C3:C4	1.401
C4:N5	1.330
N5:N6	1.324
N6:N7	1.317
C2-N8	1.382
N8-C9	1.409
C9=N10	1.273
N10-O11	1.395
N8-C12	1.472
C12-Br13	1.995
C12-C14	1.526
C14-C15	1.510
C15-S16	1.797
S16-C17	1.759
C17:C18	1.400
C18:C19	1.378
C19:C20	1.390
C20:C21	1.390
C21-S22	1.788
C21:C23	1.417
N7:C3	1.335
C23-C12	1.514
C23:C17	1.404

angle	value (degrees)
O1-C2-C3	119.9
O1-C2-N8	123.0
C3-C2-N8	116.9
C2-C3-C4	127.2
C2-C3-N7	123.9
C4-C3-N7	108.6
C3-C4-N5	108.5
C4-N5-N6	103.1
N5-N6-N7	116.8
N6-N7-C3	103.0
C2-N8-C9	120.5
C2-N8-C12	117.0
C9-N8-C12	119.9
N8-C9-N10	117.3

O=C(c1cnc(C(F)F)nn1)N(/C=C/c1nncs1)C1CC1:

bond	length (Å)
O1=C2	1.217
C2-C3	1.500
C3:C4	1.403
C4:N5	1.316
N5:C6	1.340
C6-C7	1.508
C7-F8	1.353
C7-F9	1.350
C6:N10	1.324
N10:N11	1.336
C2-N12	1.375
N12-C13	1.396
C13=C14	1.340
C14-C15	1.450
C15:N16	1.308
N16:N17	1.367
N17:C18	1.297
C18:S19	1.719
N12-C20	1.439
C20-C21	1.498
C21-C22	1.499
N11:C3	1.323
S19:C15	1.732
C22-C20	1.502

angle	value (degrees)
O1-C2-C3	118.0
O1-C2-N12	123.5
C3-C2-N12	118.5
C2-C3-C4	118.8
C2-C3-N11	119.2
C4-C3-N11	121.8
C3-C4-N5	120.5
C4-N5-C6	114.2
N5-C6-C7	117.3
N5-C6-N10	127.5
C7-C6-N10	115.2
C6-C7-F8	109.3
C6-C7-F9	109.7
F8-C7-F9	107.7